# Enthalpies of isomers, computed (isolated molecules, 298.15 K)

## C10H9N3O2 (±3 kJ/mol)

isomer: ΔH relative to the lowest isomer listed (kJ/mol)
CC(=O)NC(=O)Nc1ccc(C#N)cc1: 0.0
N#CCC(=O)O/N=C/c1ccc(N)cc1: 265.6
Cc1ccc(-c2cc([N+](=O)[O-])n[nH]2)cc1: 411.9

## C9H15N (±0.8 kJ/mol)

CN(C)[C@@H]1C=C[C@@H](C)C=C1: 0.0
CN(C)[C@@H]1C=C[C@H](C)C=C1: 0.2

## C10H20O (±0.9 kJ/mol)

CC[C@H]1CC[C@H](OC)C[C@@H]1C: 0.0
CC[C@H]1CC[C@@H](OC)C[C@@H]1C: 0.7
CC[C@H]1CC[C@H](OC)C[C@H]1C: 4.4
CC[C@H]1CC[C@@H](OC)C[C@H]1C: 5.7

## C5H14N2Si (±1.5 kJ/mol)

C[Si](C)(C)CC(=N)N: 0.0
C/N=N/C[Si](C)(C)C: 154.0
CN(/C=C/CN)C[SiH3]: 270.3
C/N=C(\[SiH3])CN(C)C: 273.8